**Tautomeric equilibria, calculated (gas phase, 298.15 K, ±1.8 kJ/mol)**

tautomer A: tautomer B | ΔH (A to B) (kJ/mol) | ΔG (A to B) (kJ/mol) | B at equilibrium (%)
- Nc1ccnc(CO)c1: N=c1cc[nH]c(CO)c1 | 71.0 | 70.5 | <1
- Nc1ccnc(N)c1: N=c1cc(N)cc[nH]1 | 56.2 | 56.2 | <1
- Nc1ccnc(N)c1: N=c1cc[nH]c(N)c1 | 85.2 | 84.6 | <1
- Nc1ccnc([N+](=O)[O-])c1: N=c1cc[nH]c([N+](=O)[O-])c1 | 68.4 | 68.6 | <1
- O=C(O)c1cc(O)ccn1: O=C(O)c1cc(=O)cc[nH]1 | 19.4 | 17.9 | <1
- O=C(O)c1cc(O)ccn1: O=C1C=CN=C(C(=O)O)C1 | 89.6 | 85.7 | <1